Proton affinities, computed (gas phase, 298.15 K, ±2 kJ/mol)

**Nc1ccc(CO)[nH]1**

| ion formed | atom | proton affinity (kJ/mol) |
| --- | --- | --- |
| [NH3+]c1ccc(CO)[nH]1 | N | 876.9 |

**O=S(=O)(CCO)NCCl**

| ion formed | atom | proton affinity (kJ/mol) |
| --- | --- | --- |
| O=S(=[OH+])(CCO)NCCl | O | 827.4 |